Calculated bond lengths and angles (isolated molecules, atoms numbered as in the SMILES, hydrogens last)

N#Cc1n[nH]c(OC(=O)[C@]23CSCS[C@H]2c2ccccc2CN3)n1

bond: length (Å)
N1#C2: 1.156
C2-C3: 1.430
C3:N4: 1.322
N4:N5: 1.349
N5:C6: 1.344
C6-O7: 1.350
O7-C8: 1.375
C8=O9: 1.198
C8-C10: 1.534
C10-C11: 1.538
C11-S12: 1.797
S12-C13: 1.827
C13-S14: 1.805
S14-C15: 1.816
C15-C16: 1.508
C16:C17: 1.398
C17:C18: 1.384
C18:C19: 1.394
C19:C20: 1.385
C20:C21: 1.396
C21-C22: 1.502
C22-N23: 1.455
C6:N24: 1.308
N24:C3: 1.362
C15-C10: 1.538
C21:C16: 1.393
N23-C10: 1.449

angle: value (degrees)
N1-C2-C3: 179.5
C2-C3-N4: 121.5
C2-C3-N24: 122.6
N4-C3-N24: 115.9
C3-N4-N5: 101.7
N4-N5-C6: 109.5
N5-C6-O7: 126.9
N5-C6-N24: 111.6
O7-C6-N24: 121.5
C6-O7-C8: 120.7
O7-C8-O9: 123.0
O7-C8-C10: 109.3
O9-C8-C10: 127.8
C8-C10-C11: 108.6

N#Cc1nnc(C(N)=O)c2c1[C@H](O[C@](F)(Cl)[N+](=O)[O-])[C@@](Cl)(NN)O2

bond: length (Å)
N1#C2: 1.157
C2-C3: 1.438
C3:N4: 1.344
N4:N5: 1.318
N5:C6: 1.337
C6-C7: 1.502
C7-N8: 1.347
C7=O9: 1.216
C6:C10: 1.395
C10:C11: 1.379
C11-C12: 1.493
C12-O13: 1.420
O13-C14: 1.353
C14-F15: 1.315
C14-Cl16: 1.756
C14-N17: 1.557
N17=O18: 1.219
N17-O19: 1.205
C12-C20: 1.567
C20-Cl21: 1.760
C20-N22: 1.419
N22-N23: 1.422
C20-O24: 1.455
C11:C3: 1.384
O24-C10: 1.338

angle: value (degrees)
N1-C2-C3: 178.1
C2-C3-N4: 115.7
C2-C3-C11: 121.9
N4-C3-C11: 122.4
C3-N4-N5: 118.7
N4-N5-C6: 122.8
N5-C6-C7: 117.2
N5-C6-C10: 119.9
C7-C6-C10: 123.0
C6-C7-N8: 114.0
C6-C7-O9: 120.8
N8-C7-O9: 125.2
C6-C10-C11: 118.4
C6-C10-O24: 127.5

c1ncc2c(n1)CC2

bond: length (Å)
C1:N2: 1.334
N2:C3: 1.347
C3:C4: 1.376
C4:C5: 1.387
C5:N6: 1.320
C5-C7: 1.513
C7-C8: 1.579
N6:C1: 1.348
C8-C4: 1.519

angle: value (degrees)
N2-C1-N6: 128.4
C1-N2-C3: 118.4
N2-C3-C4: 118.0
C3-C4-C5: 117.8
C3-C4-C8: 149.3
C5-C4-C8: 93.0
C4-C5-N6: 126.4
C4-C5-C7: 94.3
N6-C5-C7: 139.3
C5-N6-C1: 110.9
C5-C7-C8: 86.0
C7-C8-C4: 86.7

CN[C@H]1c2csnc2C[C@H](C[C@@H](O)C#N)[C@@H]1S(C)(=O)=O

bond: length (Å)
C1-N2: 1.460
N2-C3: 1.463
C3-C4: 1.509
C4:C5: 1.373
C5:S6: 1.696
S6:N7: 1.641
N7:C8: 1.320
C8-C9: 1.498
C9-C10: 1.530
C10-C11: 1.535
C11-C12: 1.528
C12-O13: 1.405
C12-C14: 1.481
C14#N15: 1.156
C10-C16: 1.533
C16-S17: 1.815
S17-C18: 1.760
S17=O19: 1.437
S17=O20: 1.443
C16-C3: 1.533
C8:C4: 1.423

angle: value (degrees)
C1-N2-C3: 113.9
N2-C3-C4: 114.3
N2-C3-C16: 110.2
C4-C3-C16: 109.1
C3-C4-C5: 126.8
C3-C4-C8: 123.5
C5-C4-C8: 109.6
C4-C5-S6: 109.1
C5-S6-N7: 95.7
S6-N7-C8: 109.2
N7-C8-C9: 121.1
N7-C8-C4: 116.3
C9-C8-C4: 122.5
C8-C9-C10: 111.2

COC(=O)c1c(C(C)=O)cc2nc(NN)sc2c1B(O)O

bond: length (Å)
C1-O2: 1.435
O2-C3: 1.329
C3=O4: 1.212
C3-C5: 1.498
C5:C6: 1.411
C6-C7: 1.494
C7-C8: 1.508
C7=O9: 1.215
C6:C10: 1.388
C10:C11: 1.389
C11:N12: 1.383
N12:C13: 1.297
C13-N14: 1.365
N14-N15: 1.410
C13:S16: 1.752
S16:C17: 1.745
C17:C18: 1.406
C18-B19: 1.584
B19-O20: 1.367
B19-O21: 1.348
C18:C5: 1.403
C17:C11: 1.406

angle: value (degrees)
C1-O2-C3: 114.4
O2-C3-O4: 123.4
O2-C3-C5: 111.3
O4-C3-C5: 125.1
C3-C5-C6: 118.3
C3-C5-C18: 119.5
C6-C5-C18: 122.1
C5-C6-C7: 120.2
C5-C6-C10: 120.1
C7-C6-C10: 119.5
C6-C7-C8: 118.5
C6-C7-O9: 120.7
C8-C7-O9: 120.8
C6-C10-C11: 119.7

CS[C@]1(CCO)C[C@H](CCn2cccn2)CCN1

bond: length (Å)
C1-S2: 1.804
S2-C3: 1.830
C3-C4: 1.534
C4-C5: 1.523
C5-O6: 1.415
C3-C7: 1.535
C7-C8: 1.531
C8-C9: 1.530
C9-C10: 1.522
C10-N11: 1.448
N11:C12: 1.351
C12:C13: 1.379
C13:C14: 1.405
C14:N15: 1.332
C8-C16: 1.529
C16-C17: 1.524
C17-N18: 1.466
N18-C3: 1.467
N15:N11: 1.342

angle: value (degrees)
C1-S2-C3: 101.9
S2-C3-C4: 112.4
S2-C3-C7: 104.4
S2-C3-N18: 107.0
C4-C3-C7: 113.0
C4-C3-N18: 108.1
C7-C3-N18: 111.8
C3-C4-C5: 117.5
C4-C5-O6: 114.4
C3-C7-C8: 112.7
C7-C8-C9: 109.4
C7-C8-C16: 108.8
C9-C8-C16: 113.1
C8-C9-C10: 115.2